Conformers, calculated (gas phase, atoms numbered as in the SMILES, hydrogens last, ±0.1 kcal/mol)

c1nncn1CN[C@H]1N[C@H]2SCC[C@@H]2N1:

| conformer | shape | relative energy (kcal/mol) |
| --- | --- | --- |
| 1 | C4-N5-C6-N7 -72°; N5-C6-N7-C8 -57°; C6-N7-C8-N9 170° | 0.00 |
| 2 | C4-N5-C6-N7 138°; N5-C6-N7-C8 -88°; C6-N7-C8-N9 -43° | 0.10 |
| 3 | C4-N5-C6-N7 -70°; N5-C6-N7-C8 -53°; C6-N7-C8-N9 88° | 0.55 |
| 4 | C4-N5-C6-N7 -94°; N5-C6-N7-C8 67°; C6-N7-C8-N9 168° | 1.29 |
| 5 | C4-N5-C6-N7 -97°; N5-C6-N7-C8 87°; C6-N7-C8-N9 -37° | 1.73 |

c1nncn1CN[C@H]1N[C@@H]2CCS[C@@H]2N1:

| conformer | shape | relative energy (kcal/mol) |
| --- | --- | --- |
| 1 | C4-N5-C6-N7 -73°; N5-C6-N7-C8 -55°; C6-N7-C8-N9 -178° | 0.00 |
| 2 | C4-N5-C6-N7 -68°; N5-C6-N7-C8 -49°; C6-N7-C8-N9 82° | 0.03 |
| 3 | C4-N5-C6-N7 -96°; N5-C6-N7-C8 58°; C6-N7-C8-N9 -75° | 0.44 |
| 4 | C4-N5-C6-N7 -123°; N5-C6-N7-C8 71°; C6-N7-C8-N9 55° | 2.12 |
| 5 | C4-N5-C6-N7 98°; N5-C6-N7-C8 -56°; C6-N7-C8-N9 -40° | 2.81 |

c1nncn1CN[C@@H]1N[C@H]2SCC[C@@H]2N1:

| conformer | shape | relative energy (kcal/mol) |
| --- | --- | --- |
| 1 | C4-N5-C6-N7 -70°; N5-C6-N7-C8 -54°; C6-N7-C8-N9 -154° | 0.00 |
| 2 | C4-N5-C6-N7 -56°; N5-C6-N7-C8 -70°; C6-N7-C8-N9 -56° | 0.26 |
| 3 | C4-N5-C6-N7 -102°; N5-C6-N7-C8 53°; C6-N7-C8-N9 175° | 0.33 |
| 4 | C4-N5-C6-N7 -110°; N5-C6-N7-C8 60°; C6-N7-C8-N9 41° | 1.32 |
| 5 | C4-N5-C6-N7 -66°; N5-C6-N7-C8 -86°; C6-N7-C8-N9 -164° | 2.00 |

c1nnn(CCC[C@H]2CCCCCS2)n1:

| conformer | shape | relative energy (kcal/mol) |
| --- | --- | --- |
| 1 | N3-N4-C5-C6 110°; N4-C5-C6-C7 -55°; C5-C6-C7-C8 -52°; C6-C7-C8-C9 -179° | 0.00 |
| 2 | N3-N4-C5-C6 108°; N4-C5-C6-C7 -55°; C5-C6-C7-C8 -51°; C6-C7-C8-C9 178° | 0.68 |
| 3 | N3-N4-C5-C6 108°; N4-C5-C6-C7 -55°; C5-C6-C7-C8 -55°; C6-C7-C8-C9 -178° | 0.90 |
| 4 | N3-N4-C5-C6 70°; N4-C5-C6-C7 63°; C5-C6-C7-C8 -177°; C6-C7-C8-C9 172° | 1.70 |
| 5 | N3-N4-C5-C6 -109°; N4-C5-C6-C7 -173°; C5-C6-C7-C8 -57°; C6-C7-C8-C9 -176° | 1.92 |

c1nnn(CCCc2cc3c(c4c2NCS4)CCCS3)n1:

| conformer | shape | relative energy (kcal/mol) |
| --- | --- | --- |
| 1 | N3-N4-C5-C6 -110°; N4-C5-C6-C7 66°; C5-C6-C7-C8 62°; C6-C7-C8-C9 61°; hydrogen bond N14-H···N3 2.16 Å | 0.00 |
| 2 | N3-N4-C5-C6 -115°; N4-C5-C6-C7 64°; C5-C6-C7-C8 -74°; C6-C7-C8-C9 -63°; hydrogen bond N14-H···N3 2.25 Å | 0.56 |
| 3 | N3-N4-C5-C6 -110°; N4-C5-C6-C7 58°; C5-C6-C7-C8 -80°; C6-C7-C8-C9 -61° | 1.27 |
| 4 | N3-N4-C5-C6 -133°; N4-C5-C6-C7 78°; C5-C6-C7-C8 -62°; C6-C7-C8-C9 -76° | 1.52 |
| 5 | N3-N4-C5-C6 -54°; N4-C5-C6-C7 -64°; C5-C6-C7-C8 73°; C6-C7-C8-C9 -112° | 2.11 |

c1nnn(CN(CCC[C@]23CCCC[C@@H]2CCC3)c2nnco2)n1:

| conformer | shape | relative energy (kcal/mol) |
| --- | --- | --- |
| 1 | N3-N4-C5-N6 -106°; N4-C5-N6-C7 66°; C5-N6-C7-C8 -85°; N6-C7-C8-C9 -179°; C7-C8-C9-C10 -172°; C9 on C10 axial; C18 on C10 equatorial; C16 on C15 equatorial | 0.00 |
| 2 | N3-N4-C5-N6 80°; N4-C5-N6-C7 56°; C5-N6-C7-C8 -92°; N6-C7-C8-C9 170°; C7-C8-C9-C10 -175°; C9 on C10 axial; C18 on C10 equatorial; C16 on C15 equatorial | 1.55 |
| 3 | N3-N4-C5-N6 -98°; N4-C5-N6-C7 75°; C5-N6-C7-C8 102°; N6-C7-C8-C9 -56°; C7-C8-C9-C10 178°; C9 on C10 axial; C18 on C10 equatorial; C16 on C15 equatorial | 1.89 |
| 4 | N3-N4-C5-N6 -92°; N4-C5-N6-C7 -76°; C5-N6-C7-C8 -94°; N6-C7-C8-C9 -175°; C7-C8-C9-C10 -61°; C9 on C10 axial; C18 on C10 equatorial; C16 on C15 equatorial | 3.77 |
| 5 | N3-N4-C5-N6 97°; N4-C5-N6-C7 -71°; C5-N6-C7-C8 -80°; N6-C7-C8-C9 177°; C7-C8-C9-C10 168°; C9 on C10 axial; C18 on C10 equatorial; C16 on C15 equatorial | 5.25 |